Calculated positions (Å) and forces (eV/Å, ±0.009), one bond to hydrogen stretched or pressed. Atoms in the order of the SMILES, hydrogens last

molecule,bond,relaxed length (Å),length (Å),"force on H, away from its neighbour (eV/Å)",energy above the relaxed shape (eV)
CCC(=O)OCc1ccco1,C1–H14,1.088,1.414,-4.522,0.998
CC#CC[C@H](F)C(F)F,C1–H10,1.088,1.001,3.767,0.151
C=CO[C@H](/C=C\[N+](=O)[O-])c1ccc(N)cc1,C5–H21,1.084,0.997,3.843,0.153
C[Si](C)(C)[C@H](O)COC(F)(F)F,C1–H14,1.092,0.960,6.330,0.363

# CCC(=O)OCc1ccco1

atom x y z Fx Fy Fz
C1 1.367 -1.868 -2.719 -0.994 -1.858 -2.947
C2 0.240 -1.898 -1.705 -0.157 -0.186 -0.244
C3 0.579 -1.155 -0.443 0.067 0.060 0.063
O4 1.593 -0.533 -0.247 -0.014 -0.022 -0.036
O5 -0.412 -1.269 0.463 0.030 -0.011 -0.061
C6 -0.201 -0.536 1.688 0.006 0.003 0.018
C7 -0.564 0.891 1.550 0.023 -0.003 -0.011
C8 0.150 2.007 1.253 0.028 -0.008 0.002
C9 -0.783 3.090 1.240 -0.017 -0.003 -0.001
C10 -1.991 2.544 1.527 -0.025 0.019 0.006
O11 -1.881 1.206 1.721 -0.010 0.011 0.003
H12 1.607 -0.846 -3.000 -0.080 -0.106 -0.266
H13 2.270 -2.317 -2.310 -0.063 -0.178 -0.233
H14 1.000 -2.582 -3.883 1.194 2.289 3.713
H15 -0.030 -2.917 -1.425 0.011 0.016 -0.006
H16 -0.670 -1.448 -2.106 0.008 -0.006 0.007
H17 0.840 -0.628 1.983 -0.008 0.002 0.001
H18 -0.845 -1.022 2.414 -0.004 -0.006 -0.004
H19 1.207 2.035 1.052 -0.015 0.001 0.002
H20 -0.585 4.128 1.046 0.001 -0.006 -0.002
H21 -2.978 2.954 1.633 0.020 -0.007 -0.003

# CC#CC[C@H](F)C(F)F

atom x y z Fx Fy Fz
C1 2.984 0.456 -0.755 -1.805 2.623 1.562
C2 1.750 -0.073 -0.182 -0.088 0.013 0.062
C3 0.740 -0.525 0.296 0.020 0.014 -0.012
C4 -0.499 -1.055 0.864 0.007 -0.008 0.021
C5 -1.739 -0.593 0.120 0.022 0.000 -0.021
F6 -1.719 -1.083 -1.170 -0.003 0.003 0.001
C7 -1.840 0.913 0.021 -0.040 0.012 0.021
F8 -3.011 1.251 -0.565 0.006 0.000 -0.005
F9 -1.849 1.428 1.278 0.010 -0.006 -0.010
H10 3.506 -0.273 -1.200 1.960 -2.747 -1.674
H11 3.608 0.901 0.017 -0.051 0.051 0.021
H12 2.766 1.220 -1.499 -0.035 0.052 0.040
H13 -0.595 -0.750 1.906 0.001 0.002 -0.005
H14 -0.485 -2.144 0.841 -0.005 -0.005 -0.004
H15 -2.639 -0.967 0.610 -0.012 -0.003 0.007
H16 -1.023 1.359 -0.541 0.012 0.000 -0.005

# C=CO[C@H](/C=C\[N+](=O)[O-])c1ccc(N)cc1

atom x y z Fx Fy Fz
C1 2.991 -0.045 0.946 -0.071 -0.009 0.034
C2 3.013 -0.300 -0.361 0.020 -0.002 -0.047
O3 2.002 -0.761 -1.144 -0.011 -0.001 0.001
C4 0.779 -1.077 -0.480 0.000 -0.029 0.092
C5 0.012 -1.856 -1.506 -0.461 -1.277 3.441
C6 -0.805 -2.898 -1.375 0.016 0.002 0.092
N7 -1.116 -3.556 -0.120 -0.030 -0.034 -0.032
O8 -1.733 -4.609 -0.211 0.012 0.019 0.000
O9 -0.764 -3.043 0.935 0.009 0.008 0.020
C10 -0.002 0.162 -0.099 -0.018 0.021 0.035
C11 -0.002 1.279 -0.931 0.010 -0.028 -0.005
C12 -0.732 2.410 -0.599 -0.023 0.004 0.032
C13 -1.487 2.447 0.577 0.006 0.012 -0.030
N14 -2.267 3.561 0.883 -0.013 0.001 0.055
C15 -1.490 1.325 1.407 0.003 0.016 0.006
C16 -0.754 0.198 1.072 0.019 -0.020 -0.030
H17 3.899 0.303 1.409 0.025 0.004 0.011
H18 2.111 -0.151 1.562 0.038 0.002 -0.020
H19 3.902 -0.155 -0.958 -0.013 -0.002 0.005
H20 0.986 -1.678 0.402 0.002 0.013 -0.008
H21 0.131 -1.520 -2.437 0.470 1.298 -3.587
H22 -1.304 -3.377 -2.199 -0.003 0.000 -0.006
H23 0.592 1.272 -1.834 0.006 0.004 -0.011
H24 -0.720 3.273 -1.252 0.001 -0.001 -0.001
H25 -1.940 4.424 0.483 0.002 -0.001 -0.002
H26 -2.478 3.665 1.862 0.009 -0.002 -0.048
H27 -2.069 1.340 2.322 -0.005 -0.005 0.002
H28 -0.766 -0.663 1.727 -0.004 0.005 0.001

# C[Si](C)(C)[C@H](O)COC(F)(F)F

atom x y z Fx Fy Fz
C1 -0.826 -2.275 0.539 -2.208 -1.093 -5.512
Si2 -0.002 -1.201 -0.748 -0.051 -0.052 -0.071
C3 1.853 -1.365 -0.663 -0.007 -0.016 -0.011
C4 -0.630 -1.603 -2.453 -0.003 0.034 0.004
C5 -0.460 0.612 -0.400 -0.012 -0.003 0.017
O6 0.170 1.391 -1.417 0.014 0.004 -0.020
C7 -0.042 1.084 0.966 0.028 0.016 -0.015
O8 -0.491 2.457 1.085 0.007 -0.023 -0.020
C9 -0.093 3.095 2.189 0.006 -0.001 0.037
F10 -0.583 4.321 2.165 -0.003 0.013 0.001
F11 1.239 3.179 2.288 -0.021 -0.002 -0.003
F12 -0.520 2.495 3.308 0.016 0.004 -0.013
H13 -1.905 -2.114 0.561 0.007 -0.025 -0.111
H14 -0.484 -2.104 1.420 2.271 1.146 5.797
H15 -0.655 -3.330 0.321 -0.039 -0.002 -0.106
H16 2.229 -1.188 0.345 0.012 0.005 0.013
H17 2.325 -0.647 -1.333 0.006 0.009 0.000
H18 2.169 -2.365 -0.963 -0.005 0.003 0.006
H19 -1.715 -1.510 -2.505 0.006 -0.001 0.003
H20 -0.198 -0.920 -3.184 0.001 0.002 -0.015
H21 -0.366 -2.622 -2.739 0.007 -0.016 0.000
H22 -1.551 0.715 -0.469 0.001 -0.004 -0.003
H23 -0.047 2.313 -1.258 -0.006 0.009 0.005
H24 -0.508 0.493 1.753 -0.008 -0.007 0.015
H25 1.043 1.065 1.070 -0.019 -0.002 0.002